**Bond lengths and angles, computed (isolated molecules, atoms numbered as in the SMILES, hydrogens last)**

**O=C(O)[C@H]1CCC[C@@H](S)C1**

| bond | length (Å) |
| --- | --- |
| O1=C2 | 1.203 |
| C2-O3 | 1.351 |
| C2-C4 | 1.506 |
| C4-C5 | 1.522 |
| C5-C6 | 1.524 |
| C6-C7 | 1.526 |
| C7-C8 | 1.523 |
| C8-S9 | 1.817 |
| C8-C10 | 1.524 |
| C10-C4 | 1.538 |

| angle | value (degrees) |
| --- | --- |
| O1-C2-O3 | 122.3 |
| O1-C2-C4 | 125.9 |
| O3-C2-C4 | 111.7 |
| C2-C4-C5 | 111.5 |
| C2-C4-C10 | 108.9 |
| C5-C4-C10 | 110.9 |
| C4-C5-C6 | 110.5 |
| C5-C6-C7 | 111.2 |
| C6-C7-C8 | 111.0 |
| C7-C8-S9 | 112.3 |
| C7-C8-C10 | 111.5 |
| S9-C8-C10 | 111.6 |
| C8-C10-C4 | 110.9 |

**C=C(Cl)/C=C/[S@](C)=O**

| bond | length (Å) |
| --- | --- |
| C1=C2 | 1.336 |
| C2-Cl3 | 1.736 |
| C2-C4 | 1.454 |
| C4=C5 | 1.334 |
| C5-S6 | 1.772 |
| S6-C7 | 1.800 |
| S6=O8 | 1.480 |

| angle | value (degrees) |
| --- | --- |
| C1-C2-Cl3 | 119.6 |
| C1-C2-C4 | 123.2 |
| Cl3-C2-C4 | 117.1 |
| C2-C4-C5 | 125.6 |
| C4-C5-S6 | 118.7 |
| C5-S6-C7 | 95.6 |
| C5-S6-O8 | 107.4 |
| C7-S6-O8 | 107.0 |

**C=C(Cl)/C=C\[S@](C)=O**

| bond | length (Å) |
| --- | --- |
| C1=C2 | 1.337 |
| C2-Cl3 | 1.734 |
| C2-C4 | 1.455 |
| C4=C5 | 1.340 |
| C5-S6 | 1.791 |
| S6-C7 | 1.804 |
| S6=O8 | 1.481 |

| angle | value (degrees) |
| --- | --- |
| C1-C2-Cl3 | 119.2 |
| C1-C2-C4 | 122.5 |
| Cl3-C2-C4 | 118.3 |
| C2-C4-C5 | 130.7 |
| C4-C5-S6 | 132.0 |
| C5-S6-C7 | 95.5 |
| C5-S6-O8 | 103.7 |
| C7-S6-O8 | 106.2 |

**O=C(N[C@H]1CNCC[C@@H]2N[C@@H]12)c1ncnc2ccnnc12**

| bond | length (Å) |
| --- | --- |
| O1=C2 | 1.217 |
| C2-N3 | 1.346 |
| N3-C4 | 1.449 |
| C4-C5 | 1.559 |
| C5-N6 | 1.474 |
| N6-C7 | 1.471 |
| C7-C8 | 1.543 |
| C8-C9 | 1.499 |
| C9-N10 | 1.476 |
| N10-C11 | 1.470 |
| C2-C12 | 1.529 |
| C12:N13 | 1.310 |
| N13:C14 | 1.360 |
| C14:N15 | 1.308 |
| N15:C16 | 1.360 |
| C16:C17 | 1.402 |
| C17:C18 | 1.370 |
| C18:N19 | 1.360 |
| N19:N20 | 1.299 |
| N20:C21 | 1.360 |
| C11-C4 | 1.501 |
| C21:C12 | 1.433 |
| C11-C9 | 1.464 |
| C21:C16 | 1.407 |

| angle | value (degrees) |
| --- | --- |
| O1-C2-N3 | 123.9 |
| O1-C2-C12 | 119.4 |
| N3-C2-C12 | 116.7 |
| C2-N3-C4 | 119.4 |
| N3-C4-C5 | 112.2 |
| N3-C4-C11 | 109.8 |
| C5-C4-C11 | 104.0 |
| C4-C5-N6 | 112.6 |
| C5-N6-C7 | 117.6 |
| N6-C7-C8 | 113.7 |
| C7-C8-C9 | 102.9 |
| C8-C9-N10 | 134.0 |
| C8-C9-C11 | 113.0 |
| N10-C9-C11 | 60.0 |

**CC(=O)NCc1ccnnn1**

| bond | length (Å) |
| --- | --- |
| C1-C2 | 1.506 |
| C2=O3 | 1.220 |
| C2-N4 | 1.360 |
| N4-C5 | 1.450 |
| C5-C6 | 1.505 |
| C6:C7 | 1.385 |
| C7:C8 | 1.379 |
| C8:N9 | 1.338 |
| N9:N10 | 1.320 |
| N10:N11 | 1.323 |
| N11:C6 | 1.338 |

| angle | value (degrees) |
| --- | --- |
| C1-C2-O3 | 122.4 |
| C1-C2-N4 | 116.0 |
| O3-C2-N4 | 121.6 |
| C2-N4-C5 | 120.5 |
| N4-C5-C6 | 111.5 |
| C5-C6-C7 | 123.1 |
| C5-C6-N11 | 115.5 |
| C7-C6-N11 | 121.3 |
| C6-C7-C8 | 115.1 |
| C7-C8-N9 | 122.4 |
| C8-N9-N10 | 119.5 |
| N9-N10-N11 | 121.4 |
| N10-N11-C6 | 120.3 |

**CCO[C@]1(C(=O)N[C@@]23CCCC[C@H]2CCC3)CCCS1**

| bond | length (Å) |
| --- | --- |
| C1-C2 | 1.509 |
| C2-O3 | 1.421 |
| O3-C4 | 1.411 |
| C4-C5 | 1.542 |
| C5=O6 | 1.221 |
| C5-N7 | 1.344 |
| N7-C8 | 1.465 |
| C8-C9 | 1.524 |
| C9-C10 | 1.530 |
| C10-C11 | 1.530 |
| C11-C12 | 1.531 |
| C12-C13 | 1.519 |
| C13-C14 | 1.529 |
| C14-C15 | 1.552 |
| C15-C16 | 1.545 |
| C4-C17 | 1.531 |
| C17-C18 | 1.523 |
| C18-C19 | 1.521 |
| C19-S20 | 1.815 |
| S20-C4 | 1.848 |
| C13-C8 | 1.533 |
| C16-C8 | 1.528 |

| angle | value (degrees) |
| --- | --- |
| C1-C2-O3 | 107.2 |
| C2-O3-C4 | 117.3 |
| O3-C4-C5 | 106.5 |
| O3-C4-C17 | 115.1 |
| O3-C4-S20 | 111.4 |
| C5-C4-C17 | 111.3 |
| C5-C4-S20 | 106.1 |
| C17-C4-S20 | 106.1 |
| C4-C5-O6 | 120.9 |
| C4-C5-N7 | 113.9 |
| O6-C5-N7 | 125.1 |
| C5-N7-C8 | 124.4 |
| N7-C8-C9 | 110.6 |
| N7-C8-C13 | 107.7 |